# Enthalpies of isomers, computed (gas phase, 298.15 K)

## C13H15N3S (±0.3 kcal/mol)

isomer: enthalpy above the lowest of these (kcal/mol)
C(=N/c1cccc2sncc12)/[C@@H]1CCCNC1: 2.5
C(=N\c1cccc2sncc12)/[C@@H]1CCCNC1: 0.0

## C11H12O3S (±0.7 kcal/mol)

O=C(COc1ccccc1)SC[C@@H]1CO1: 57.3
C[S@@](=O)CC(=O)C(=O)Cc1ccccc1: 43.6
C=CCC(=O)c1cccc(S(C)(=O)=O)c1: 41.6
CC(=O)C[C@@H](O)/C=C/C(=O)c1cccs1: 35.1
CCc1ccc2cc(S(C)(=O)=O)oc2c1: 35.0
C[S@@](=O)/C=C/c1cccc(CC(=O)O)c1: 32.9
C[S@@](=O)[C@H]1COC(=O)[C@@H]1c1ccccc1: 30.4
COC(=O)CC(=O)c1cccc(SC)c1: 17.2
CSCOC(=O)c1cccc(C(C)=O)c1: 13.5
O=C(CS)OC(=O)CCc1ccccc1: 8.9
O=C(O)CCSC(=O)Cc1ccccc1: 0.0

## C7H14FNO (±0.5 kcal/mol)

CC(=O)C[C@@H](F)CN(C)C: 28.8
CC(=O)C[C@@H](CN)CCF: 20.8
CC(C)(C)CN(C=O)CF: 10.6
CC(=O)NCC[C@@H](C)CF: 6.0
CC(=O)N[C@@H](F)CC(C)C: 0.0

## C9H14N2O3 (±0.2 kcal/mol)

O=C[C@@H]1[C@@H]2CCN[C@H]2CC[C@H]1[N+](=O)[O-]: 2.5
O=C[C@@H]1[C@H]2CCN[C@@H]2CC[C@@H]1[N+](=O)[O-]: 2.0
O=C[C@@H]1[C@@H]2CCN[C@@H]2CC[C@@H]1[N+](=O)[O-]: 1.8
O=C[C@@H]1[C@@H]2CCN[C@@H]2CC[C@H]1[N+](=O)[O-]: 0.0